Computed reaction thermochemistry (gas phase, 298.15 K, machine-learned potential, ±0.03 eV):

{"reaction": "CS(=O)(=O)c1ncc(O)cn1 + O[N+](=O)[O-] (nitric acid) = CS(=O)(=O)c1ncc(O)c([N+](=O)[O-])n1 + O (water)", "type": "nitration of the aromatic ring with nitric acid", "delta_h_ev": -1.257}